**Bond dissociation enthalpies, computed (isolated molecules, 298.15 K, some bonds left out, ±2 kJ/mol)**

**COC(=O)CN(C)C(=O)CC(C)=O**

| bond | radicals formed | bond dissociation enthalpy (kJ/mol) |
| --- | --- | --- |
| C-O | methyl radical, [CH3] + CC(=O)CC(=O)N(C)CC([O])=O | 375 |
| C-O | methoxy radical, C[O] + CC(=O)CC(=O)N(C)C[C]=O | 423 |
| C-C | CO[C]=O + [CH2]N(C)C(=O)CC(C)=O | 365 |
| C-N | [CH2]C(=O)OC + C[N]C(=O)CC(C)=O | 369 |
| C-N | COC(=O)C[N]C(=O)CC(C)=O + methyl radical, [CH3] | 383 |
| C-N | C[N]CC(=O)OC + CC(=O)C[C]=O | 402 |
| C-C | COC(=O)CN(C)[C]=O + [CH2]C(C)=O | 344 |
| C-C | [CH2]C(=O)N(C)CC(=O)OC + acetyl radical, C[C]=O | 341 |
| C-C | COC(=O)CN(C)C(=O)C[C]=O + methyl radical, [CH3] | 365 |
| C-H | [CH2]OC(=O)CN(C)C(=O)CC(C)=O + hydrogen atom, [H] | 418 |
| C-H | COC(=O)[CH]N(C)C(=O)CC(C)=O + hydrogen atom, [H] | 372 |
| C-H | [CH2]N(CC(=O)OC)C(=O)CC(C)=O + hydrogen atom, [H] | 392 |
| C-H | COC(=O)CN(C)C(=O)[CH]C(C)=O + hydrogen atom, [H] | 396 |
| C-H | [CH2]C(=O)CC(=O)N(C)CC(=O)OC + hydrogen atom, [H] | 404 |

**COC(=O)CN(C)C(=O)CC(C)C**

| bond | radicals formed | bond dissociation enthalpy (kJ/mol) |
| --- | --- | --- |
| C-O | methyl radical, [CH3] + CC(C)CC(=O)N(C)CC([O])=O | 372 |
| C-O | methoxy radical, C[O] + CC(C)CC(=O)N(C)C[C]=O | 420 |
| C-C | CO[C]=O + [CH2]N(C)C(=O)CC(C)C | 357 |
| C-N | [CH2]C(=O)OC + C[N]C(=O)CC(C)C | 359 |
| C-N | COC(=O)C[N]C(=O)CC(C)C + methyl radical, [CH3] | 373 |
| C-N | C[N]CC(=O)OC + CC(C)C[C]=O | 390 |
| C-C | COC(=O)CN(C)[C]=O + [CH2]C(C)C | 365 |
| C-C | [CH2]C(=O)N(C)CC(=O)OC + isopropyl radical, C[CH]C | 357 |
| C-C | C[CH]CC(=O)N(C)CC(=O)OC + methyl radical, [CH3] | 373 |
| C-H | [CH2]OC(=O)CN(C)C(=O)CC(C)C + hydrogen atom, [H] | 417 |
| C-H | COC(=O)[CH]N(C)C(=O)CC(C)C + hydrogen atom, [H] | 366 |
| C-H | [CH2]N(CC(=O)OC)C(=O)CC(C)C + hydrogen atom, [H] | 391 |
| C-H | COC(=O)CN(C)C(=O)[CH]C(C)C + hydrogen atom, [H] | 397 |
| C-H | COC(=O)CN(C)C(=O)C[C](C)C + hydrogen atom, [H] | 405 |
| C-H | [CH2]C(C)CC(=O)N(C)CC(=O)OC + hydrogen atom, [H] | 426 |

**COC(=O)CN(C)C(=O)CC(N)=O**

| bond | radicals formed | bond dissociation enthalpy (kJ/mol) |
| --- | --- | --- |
| C-O | methoxy radical, C[O] + CN(C[C]=O)C(=O)CC(N)=O | 425 |
| C-C | CO[C]=O + [CH2]N(C)C(=O)CC(N)=O | 362 |
| C-N | [CH2]C(=O)OC + C[N]C(=O)CC(N)=O | 367 |
| C-N | COC(=O)C[N]C(=O)CC(N)=O + methyl radical, [CH3] | 386 |
| C-N | C[N]CC(=O)OC + NC(=O)C[C]=O | 405 |
| C-C | COC(=O)CN(C)[C]=O + [CH2]C(N)=O | 361 |
| C-C | [CH2]C(=O)N(C)CC(=O)OC + N[C]=O | 364 |
| C-N | COC(=O)CN(C)C(=O)C[C]=O + amino radical, [NH2] | 431 |
| C-H | [CH2]OC(=O)CN(C)C(=O)CC(N)=O + hydrogen atom, [H] | 420 |
| C-H | COC(=O)[CH]N(C)C(=O)CC(N)=O + hydrogen atom, [H] | 374 |
| C-H | [CH2]N(CC(=O)OC)C(=O)CC(N)=O + hydrogen atom, [H] | 392 |
| C-H | COC(=O)CN(C)C(=O)[CH]C(N)=O + hydrogen atom, [H] | 395 |
| N-H | COC(=O)CN(C)C(=O)CC([NH])=O + hydrogen atom, [H] | 479 |

**COC(=O)CN(C)C(=O)CC=O**

| bond | radicals formed | bond dissociation enthalpy (kJ/mol) |
| --- | --- | --- |
| C-O | methyl radical, [CH3] + CN(CC([O])=O)C(=O)CC=O | 375 |
| C-O | methoxy radical, C[O] + CN(C[C]=O)C(=O)CC=O | 423 |
| C-C | CO[C]=O + [CH2]N(C)C(=O)CC=O | 359 |
| C-N | [CH2]C(=O)OC + C[N]C(=O)CC=O | 363 |
| C-N | COC(=O)C[N]C(=O)CC=O + methyl radical, [CH3] | 377 |
| C-N | C[N]CC(=O)OC + O=[C]CC=O | 397 |
| C-C | COC(=O)CN(C)[C]=O + [CH2]C=O | 330 |
| C-C | [CH2]C(=O)N(C)CC(=O)OC + formyl radical, [CH]=O | 333 |
| C-H | [CH2]OC(=O)CN(C)C(=O)CC=O + hydrogen atom, [H] | 418 |
| C-H | COC(=O)[CH]N(C)C(=O)CC=O + hydrogen atom, [H] | 370 |
| C-H | [CH2]N(CC(=O)OC)C(=O)CC=O + hydrogen atom, [H] | 395 |
| C-H | COC(=O)CN(C)C(=O)[CH]C=O + hydrogen atom, [H] | 383 |
| C-H | COC(=O)CN(C)C(=O)C[C]=O + hydrogen atom, [H] | 377 |

**COC(=O)CN(C)C(=O)CCO**

| bond | radicals formed | bond dissociation enthalpy (kJ/mol) |
| --- | --- | --- |
| C-O | methyl radical, [CH3] + CN(CC([O])=O)C(=O)CCO | 374 |
| C-O | methoxy radical, C[O] + CN(C[C]=O)C(=O)CCO | 422 |
| C-C | CO[C]=O + [CH2]N(C)C(=O)CCO | 358 |
| C-N | [CH2]C(=O)OC + C[N]C(=O)CCO | 363 |
| C-N | COC(=O)C[N]C(=O)CCO + methyl radical, [CH3] | 379 |
| C-N | C[N]CC(=O)OC + O=[C]CCO | 400 |
| C-C | COC(=O)CN(C)[C]=O + [CH2]CO | 379 |
| C-C | [CH2]C(=O)N(C)CC(=O)OC + [CH2]O | 365 |
| C-O | [CH2]CC(=O)N(C)CC(=O)OC + hydroxyl radical, [OH] | 409 |
| C-H | [CH2]OC(=O)CN(C)C(=O)CCO + hydrogen atom, [H] | 418 |
| C-H | COC(=O)[CH]N(C)C(=O)CCO + hydrogen atom, [H] | 367 |
| C-H | [CH2]N(CC(=O)OC)C(=O)CCO + hydrogen atom, [H] | 393 |
| C-H | COC(=O)CN(C)C(=O)[CH]CO + hydrogen atom, [H] | 405 |
| C-H | COC(=O)CN(C)C(=O)C[CH]O + hydrogen atom, [H] | 398 |
| O-H | COC(=O)CN(C)C(=O)CC[O] + hydrogen atom, [H] | 452 |

**COC(=O)CN(C)C(=O)CCl**

| bond | radicals formed | bond dissociation enthalpy (kJ/mol) |
| --- | --- | --- |
| C-O | methyl radical, [CH3] + CN(CC([O])=O)C(=O)CCl | 374 |
| C-O | methoxy radical, C[O] + CN(C[C]=O)C(=O)CCl | 422 |
| C-C | CO[C]=O + [CH2]N(C)C(=O)CCl | 359 |
| C-N | [CH2]C(=O)OC + C[N]C(=O)CCl | 359 |
| C-N | COC(=O)C[N]C(=O)CCl + methyl radical, [CH3] | 382 |
| C-N | C[N]CC(=O)OC + O=[C]CCl | 390 |
| C-C | COC(=O)CN(C)[C]=O + [CH2]Cl | 345 |
| C-Cl | [CH2]C(=O)N(C)CC(=O)OC + chlorine atom, [Cl] | 328 |
| C-H | [CH2]OC(=O)CN(C)C(=O)CCl + hydrogen atom, [H] | 418 |
| C-H | COC(=O)[CH]N(C)C(=O)CCl + hydrogen atom, [H] | 374 |
| C-H | [CH2]N(CC(=O)OC)C(=O)CCl + hydrogen atom, [H] | 397 |
| C-H | COC(=O)CN(C)C(=O)[CH]Cl + hydrogen atom, [H] | 392 |